# Geometry and vibrations, computed (gas phase, Å, at the energy minimum)

## CC[C@@H]1C=C[C@@H](SC)C=C1, C9H14S

Frequencies (harmonic, cm-1): 38, 80, 100, 119, 152, 179, 242, 246, 312, 346, 412, 453, 494, 581, 611, 699, 738, 746, 794, 807, 859, 913, 928, 970, 973, 985, 996, 998, 1001, 1074, 1078, 1107, 1153, 1182, 1211, 1223, 1282, 1287, 1346, 1351, 1376, 1381, 1415, 1419, 1441, 1469, 1493, 1494, 1503, 1513, 1678, 1722, 2978, 3030, 3041, 3044, 3045, 3069, 3117, 3120, 3133, 3145, 3146, 3146, 3177, 3179
Zero-point energy: 546.3 kJ/mol
Entropy at 298.15 K (vibrations below 60 cm^-1 counted as 60): 432.0 J/(mol K)
Rotational constants (GHz): 2.584, 0.656, 0.656

24
C9H14S
C -0.780 1.427 -0.999
H 1.322 2.037 -1.230
H 0.993 -0.093 3.866
H -0.822 -0.499 -4.206
C 0.659 0.116 2.850
H -1.684 -1.310 0.922
H -1.198 -1.061 -2.564
H 1.210 0.981 2.484
C -1.039 -0.605 0.408
H -0.395 0.388 2.889
H 0.651 -1.790 -0.045
H 0.331 -1.951 2.343
S -1.181 1.340 -2.788
H 2.309 0.179 -0.051
C 0.690 1.277 -0.788
H -2.660 0.551 -0.262
H 0.430 -0.445 -2.949
H -1.098 2.442 -0.748
C 1.230 0.241 -0.145
H 1.935 -1.367 1.950
C -1.585 0.428 -0.236
C -0.634 -0.336 -3.147
C 0.436 -0.859 0.495
C 0.878 -1.091 1.950

## COC/N=C/CS, C4H9NOS

Frequencies (harmonic, cm-1): 62, 70, 141, 162, 219, 240, 274, 377, 389, 442, 663, 718, 800, 913, 944, 1003, 1056, 1088, 1113, 1158, 1188, 1223, 1231, 1267, 1335, 1366, 1409, 1468, 1478, 1499, 1503, 1519, 1722, 2703, 3011, 3026, 3072, 3073, 3081, 3103, 3146, 3148
Zero-point energy: 343.4 kJ/mol
Entropy at 298.15 K (vibrations below 60 cm^-1 counted as 60): 388.8 J/(mol K)
Rotational constants (GHz): 4.274, 0.988, 0.858

16
C4H9NOS
S 0.632 2.256 -2.143
C -0.923 1.744 -1.352
N -1.068 -0.433 -0.364
H 1.693 -2.111 1.209
H -0.385 -2.270 0.255
H -0.081 1.114 0.596
H -1.343 2.665 -0.949
H 2.037 -0.682 2.207
H -1.606 1.325 -2.084
O 0.087 -0.908 1.722
C 1.452 -1.058 1.373
C -0.658 0.762 -0.261
C -0.779 -1.358 0.714
H 1.707 -0.493 0.474
H 0.963 1.039 -2.589
H -1.728 -1.594 1.194